**Conformers, computed (gas phase, atoms numbered as in the SMILES, hydrogens last, ±0.1 kcal/mol)**

C#CCN(C)/C=C/[S@](C)=O

conformer	shape	relative energy (kcal/mol)
1	C2-C3-N4-C5 64°; C3-N4-C6-C7 153°; C6-C7-S8-C9 118°	0.00
2	C2-C3-N4-C5 -65°; C3-N4-C6-C7 -152°; C6-C7-S8-C9 115°	0.01
3	C2-C3-N4-C5 -73°; C3-N4-C6-C7 9°; C6-C7-S8-C9 117°	0.15
4	C2-C3-N4-C5 -67°; C3-N4-C6-C7 -153°; C6-C7-S8-C9 -132°	0.44

C#CCN(C)/C=C\[S@](C)=O

conformer	shape	relative energy (kcal/mol)
1	C2-C3-N4-C5 68°; C3-N4-C6-C7 158°; C6-C7-S8-C9 -159°	0.00
2	C2-C3-N4-C5 -47°; C3-N4-C6-C7 -1°; C6-C7-S8-C9 178°	1.91

CC[C@]12CNCC[C@@]1(C#Cc1cnccn1)CSC[C@H]2C(=O)OC

conformer	shape	relative energy (kcal/mol)
1	C1-C2-C3-C4 -37°; C19-C20-C21-O22 52°; C20-C21-O23-C24 179°; C2 on C3 axial; C20 on C3 equatorial; C9 on C8 equatorial; C17 on C8 axial; C2 on C3 equatorial; C4 on C3 axial; C7 on C8 equatorial; C9 on C8 axial; C21 on C20 equatorial	0.00
2	C1-C2-C3-C4 -36°; C19-C20-C21-O22 -124°; C20-C21-O23-C24 -179°; C2 on C3 axial; C20 on C3 equatorial; C9 on C8 equatorial; C17 on C8 axial; C2 on C3 equatorial; C4 on C3 axial; C7 on C8 equatorial; C9 on C8 axial; C21 on C20 equatorial	0.52
3	C1-C2-C3-C4 180°; C19-C20-C21-O22 54°; C20-C21-O23-C24 -180°; C2 on C3 axial; C20 on C3 equatorial; C9 on C8 equatorial; C17 on C8 axial; C2 on C3 equatorial; C4 on C3 axial; C7 on C8 equatorial; C9 on C8 axial; C21 on C20 equatorial	0.54
4	C1-C2-C3-C4 -180°; C19-C20-C21-O22 53°; C20-C21-O23-C24 -179°; C2 on C3 axial; C20 on C3 equatorial; C9 on C8 equatorial; C17 on C8 axial; C2 on C3 equatorial; C4 on C3 axial; C7 on C8 equatorial; C9 on C8 axial; C21 on C20 equatorial	0.74
5	C1-C2-C3-C4 -37°; C19-C20-C21-O22 -125°; C20-C21-O23-C24 -179°; C2 on C3 axial; C20 on C3 equatorial; C9 on C8 equatorial; C17 on C8 axial; C2 on C3 equatorial; C4 on C3 axial; C7 on C8 equatorial; C9 on C8 axial; C21 on C20 equatorial	1.23